## Reaction enthalpies from bond strengths, computed (gas phase, 298.15 K, bond dissociation enthalpies in kJ/mol, machine-learned potential, ±2 kJ/mol)

COP(=O)(CC=O)OC + [H][H] -> C=O + COP(C)(=O)OC
Broken: C-C in COP(=O)(CC=O)OC 348, H-H in [H][H] 435
Formed: C-H in C=O 368, C-H in COP(C)(=O)OC 433
ΔH = 783 - 801 = -18 kJ/mol